**Bond dissociation enthalpies (calculated, isolated molecules, 298.15 K, ±0.4 kcal/mol)**

**C#CCOCO**

bond: radicals formed; bond dissociation enthalpy (kcal/mol)
C-O: C#C[CH2] + [O]CO; 71.2
C-H: C#C[CH]OCO + [H]; 84.6
C-O: C#CC[O] + [CH2]O; 90.6
C-H: C#CCO[CH]O + [H]; 97.0
C-O: C#CCO[CH2] + [OH]; 98.6
O-H: C#CCOC[O] + [H]; 104.9
C-C: [C]#C + [CH2]OCO; 120.2
C-H: [C]#CCOCO + [H]; 133.1

**C#CCOCS**

C-O: C#C[CH2] + [O]CS; 72.6
C-S: C#CCO[CH2] + [SH]; 73.6
C-O: C#CC[O] + [CH2]S; 81.8
C-H: C#C[CH]OCS + [H]; 85.1
S-H: C#CCOC[S] + [H]; 87.2
C-H: C#CCO[CH]S + [H]; 95.1
C-C: [C]#C + [CH2]OCS; 120.6
C-H: [C]#CCOCS + [H]; 133.1

**C#CCOCS(C)(=O)=O**

C-S: C#CCO[CH2] + C[S](=O)=O; 68.0
C-S: C#CCOC[S](=O)=O + [CH3]; 71.3
C-O: C#C[CH2] + CS(=O)(=O)C[O]; 74.9
C-H: C#C[CH]OCS(C)(=O)=O + [H]; 87.6
C-O: C#CC[O] + [CH2]S(C)(=O)=O; 88.2
C-H: C#CCO[CH]S(C)(=O)=O + [H]; 98.4
C-H: C#CCOCS([CH2])(=O)=O + [H]; 104.7
C-C: [C]#C + [CH2]OCS(C)(=O)=O; 121.3
C-H: [C]#CCOCS(C)(=O)=O + [H]; 133.5